Tautomeric equilibria (calculated, isolated molecules, 298.15 K, ±0.6 kcal/mol)

{"tautomer_a": "CCc1cc(F)ccc1C(=N)O", "tautomer_b": "CCc1cc(F)ccc1C(N)=O", "delta_h_a_to_b_kcal_per_mol": -12.4, "delta_g_a_to_b_kcal_per_mol": -12.6}
{"tautomer_a": "CCC1C=C(S(C)(=O)=O)C=CC1=O", "tautomer_b": "CCc1cc(S(C)(=O)=O)ccc1O", "delta_h_a_to_b_kcal_per_mol": -20.8, "delta_g_a_to_b_kcal_per_mol": -20.4}